## Enthalpies of homolysis, computed (gas phase, 298.15 K, from a machine-learned potential, ±0.6 kcal/mol)

### COC(=O)Cc1cccc(-c2ccco2)c1

{"bond": "C-C", "radicals_formed": "COC(=O)Cc1c[c]ccc1 + [c]1ccco1", "enthalpy_of_homolysis_kcal_per_mol": 127.9}
{"bond": "C-H", "radicals_formed": "COC(=O)Cc1cccc(-c2c[c]co2)c1 + hydrogen atom, [H]", "enthalpy_of_homolysis_kcal_per_mol": 119.9}
{"bond": "C-H", "radicals_formed": "COC(=O)Cc1cccc(-c2cc[c]o2)c1 + hydrogen atom, [H]", "enthalpy_of_homolysis_kcal_per_mol": 119.9}
{"bond": "C-H", "radicals_formed": "COC(=O)Cc1cccc(-c2[c]cco2)c1 + hydrogen atom, [H]", "enthalpy_of_homolysis_kcal_per_mol": 119.7}
{"bond": "C-H", "radicals_formed": "COC(=O)Cc1[c]ccc(-c2ccco2)c1 + hydrogen atom, [H]", "enthalpy_of_homolysis_kcal_per_mol": 113.4}
{"bond": "C-H", "radicals_formed": "COC(=O)Cc1[c]c(-c2ccco2)ccc1 + hydrogen atom, [H]", "enthalpy_of_homolysis_kcal_per_mol": 113.3}
{"bond": "C-H", "radicals_formed": "COC(=O)Cc1cc[c]c(-c2ccco2)c1 + hydrogen atom, [H]", "enthalpy_of_homolysis_kcal_per_mol": 113.1}
{"bond": "C-H", "radicals_formed": "COC(=O)Cc1c[c]cc(-c2ccco2)c1 + hydrogen atom, [H]", "enthalpy_of_homolysis_kcal_per_mol": 112.8}
{"bond": "C-O", "radicals_formed": "methoxy radical, C[O] + O=[C]Cc1cccc(-c2ccco2)c1", "enthalpy_of_homolysis_kcal_per_mol": 100.1}
{"bond": "C-H", "radicals_formed": "[CH2]OC(=O)Cc1cccc(-c2ccco2)c1 + hydrogen atom, [H]", "enthalpy_of_homolysis_kcal_per_mol": 99.5}
{"bond": "C-C", "radicals_formed": "[CH2]C(=O)OC + [c]1cccc(-c2ccco2)c1", "enthalpy_of_homolysis_kcal_per_mol": 98.5}
{"bond": "C-O", "radicals_formed": "methyl radical, [CH3] + [O]C(=O)Cc1cccc(-c2ccco2)c1", "enthalpy_of_homolysis_kcal_per_mol": 87.6}
{"bond": "C-H", "radicals_formed": "COC(=O)[CH]c1cccc(-c2ccco2)c1 + hydrogen atom, [H]", "enthalpy_of_homolysis_kcal_per_mol": 84.1}
{"bond": "C-C", "radicals_formed": "CO[C]=O + [CH2]c1cccc(-c2ccco2)c1", "enthalpy_of_homolysis_kcal_per_mol": 80.9}

### COC(=O)Cc1cccc(OO)c1

{"bond": "C-H", "radicals_formed": "COC(=O)Cc1cc[c]c(OO)c1 + hydrogen atom, [H]", "enthalpy_of_homolysis_kcal_per_mol": 115.0}
{"bond": "C-H", "radicals_formed": "COC(=O)Cc1[c]c(OO)ccc1 + hydrogen atom, [H]", "enthalpy_of_homolysis_kcal_per_mol": 114.9}
{"bond": "C-H", "radicals_formed": "COC(=O)Cc1[c]ccc(OO)c1 + hydrogen atom, [H]", "enthalpy_of_homolysis_kcal_per_mol": 114.0}
{"bond": "C-H", "radicals_formed": "COC(=O)Cc1c[c]cc(OO)c1 + hydrogen atom, [H]", "enthalpy_of_homolysis_kcal_per_mol": 112.9}
{"bond": "C-O", "radicals_formed": "methoxy radical, C[O] + O=[C]Cc1cccc(OO)c1", "enthalpy_of_homolysis_kcal_per_mol": 99.9}
{"bond": "C-H", "radicals_formed": "[CH2]OC(=O)Cc1cccc(OO)c1 + hydrogen atom, [H]", "enthalpy_of_homolysis_kcal_per_mol": 99.8}
{"bond": "C-C", "radicals_formed": "[CH2]C(=O)OC + OOc1c[c]ccc1", "enthalpy_of_homolysis_kcal_per_mol": 98.4}
{"bond": "C-O", "radicals_formed": "methyl radical, [CH3] + [O]C(=O)Cc1cccc(OO)c1", "enthalpy_of_homolysis_kcal_per_mol": 87.3}
{"bond": "O-H", "radicals_formed": "COC(=O)Cc1cccc(O[O])c1 + hydrogen atom, [H]", "enthalpy_of_homolysis_kcal_per_mol": 86.3}
{"bond": "C-H", "radicals_formed": "COC(=O)[CH]c1cccc(OO)c1 + hydrogen atom, [H]", "enthalpy_of_homolysis_kcal_per_mol": 84.4}
{"bond": "C-O", "radicals_formed": "COC(=O)Cc1c[c]ccc1 + [O]O", "enthalpy_of_homolysis_kcal_per_mol": 83.6}
{"bond": "C-C", "radicals_formed": "CO[C]=O + [CH2]c1cccc(OO)c1", "enthalpy_of_homolysis_kcal_per_mol": 80.7}
{"bond": "O-O", "radicals_formed": "COC(=O)Cc1cccc([O])c1 + hydroxyl radical, [OH]", "enthalpy_of_homolysis_kcal_per_mol": 22.7}

### COC(=O)Cc1cccc(OS(C)(=O)=O)c1

{"bond": "C-H", "radicals_formed": "COC(=O)Cc1cc[c]c(OS(C)(=O)=O)c1 + hydrogen atom, [H]", "enthalpy_of_homolysis_kcal_per_mol": 115.9}
{"bond": "C-H", "radicals_formed": "COC(=O)Cc1[c]c(OS(C)(=O)=O)ccc1 + hydrogen atom, [H]", "enthalpy_of_homolysis_kcal_per_mol": 114.6}
{"bond": "C-H", "radicals_formed": "COC(=O)Cc1[c]ccc(OS(C)(=O)=O)c1 + hydrogen atom, [H]", "enthalpy_of_homolysis_kcal_per_mol": 113.5}
{"bond": "C-H", "radicals_formed": "COC(=O)Cc1c[c]cc(OS(C)(=O)=O)c1 + hydrogen atom, [H]", "enthalpy_of_homolysis_kcal_per_mol": 113.3}
{"bond": "C-H", "radicals_formed": "[CH2]S(=O)(=O)Oc1cccc(CC(=O)OC)c1 + hydrogen atom, [H]", "enthalpy_of_homolysis_kcal_per_mol": 104.7}
{"bond": "C-O", "radicals_formed": "COC(=O)Cc1c[c]ccc1 + CS([O])(=O)=O", "enthalpy_of_homolysis_kcal_per_mol": 101.6}
{"bond": "C-O", "radicals_formed": "methoxy radical, C[O] + CS(=O)(=O)Oc1cccc(C[C]=O)c1", "enthalpy_of_homolysis_kcal_per_mol": 100.7}
{"bond": "C-C", "radicals_formed": "[CH2]C(=O)OC + CS(=O)(=O)Oc1c[c]ccc1", "enthalpy_of_homolysis_kcal_per_mol": 100.0}
{"bond": "C-H", "radicals_formed": "[CH2]OC(=O)Cc1cccc(OS(C)(=O)=O)c1 + hydrogen atom, [H]", "enthalpy_of_homolysis_kcal_per_mol": 99.8}
{"bond": "C-O", "radicals_formed": "methyl radical, [CH3] + CS(=O)(=O)Oc1cccc(CC([O])=O)c1", "enthalpy_of_homolysis_kcal_per_mol": 88.3}
{"bond": "C-H", "radicals_formed": "COC(=O)[CH]c1cccc(OS(C)(=O)=O)c1 + hydrogen atom, [H]", "enthalpy_of_homolysis_kcal_per_mol": 85.0}
{"bond": "C-C", "radicals_formed": "CO[C]=O + [CH2]c1cccc(OS(C)(=O)=O)c1", "enthalpy_of_homolysis_kcal_per_mol": 82.0}
{"bond": "C-S", "radicals_formed": "COC(=O)Cc1cccc(O[S](=O)=O)c1 + methyl radical, [CH3]", "enthalpy_of_homolysis_kcal_per_mol": 79.9}
{"bond": "O-S", "radicals_formed": "COC(=O)Cc1cccc([O])c1 + C[S](=O)=O", "enthalpy_of_homolysis_kcal_per_mol": 60.0}

### COC(=O)Cc1cccc(P(=O)(OC)OC)c1

{"bond": "C-H", "radicals_formed": "COC(=O)Cc1cc[c]c(P(=O)(OC)OC)c1 + hydrogen atom, [H]", "enthalpy_of_homolysis_kcal_per_mol": 113.5}
{"bond": "C-H", "radicals_formed": "COC(=O)Cc1[c]c(P(=O)(OC)OC)ccc1 + hydrogen atom, [H]", "enthalpy_of_homolysis_kcal_per_mol": 113.5}
{"bond": "C-H", "radicals_formed": "COC(=O)Cc1c[c]cc(P(=O)(OC)OC)c1 + hydrogen atom, [H]", "enthalpy_of_homolysis_kcal_per_mol": 113.0}
{"bond": "C-H", "radicals_formed": "COC(=O)Cc1[c]ccc(P(=O)(OC)OC)c1 + hydrogen atom, [H]", "enthalpy_of_homolysis_kcal_per_mol": 112.8}
{"bond": "O-P", "radicals_formed": "COC(=O)Cc1cccc([P](=O)OC)c1 + methoxy radical, C[O]", "enthalpy_of_homolysis_kcal_per_mol": 109.5}
{"bond": "C-P", "radicals_formed": "COC(=O)Cc1c[c]ccc1 + CO[P](=O)OC", "enthalpy_of_homolysis_kcal_per_mol": 103.6}
{"bond": "C-O", "radicals_formed": "methoxy radical, C[O] + COP(=O)(OC)c1cccc(C[C]=O)c1", "enthalpy_of_homolysis_kcal_per_mol": 100.0}
{"bond": "C-H", "radicals_formed": "[CH2]OC(=O)Cc1cccc(P(=O)(OC)OC)c1 + hydrogen atom, [H]", "enthalpy_of_homolysis_kcal_per_mol": 99.5}
{"bond": "C-H", "radicals_formed": "[CH2]OP(=O)(OC)c1cccc(CC(=O)OC)c1 + hydrogen atom, [H]", "enthalpy_of_homolysis_kcal_per_mol": 99.4}
{"bond": "C-C", "radicals_formed": "[CH2]C(=O)OC + COP(=O)(OC)c1c[c]ccc1", "enthalpy_of_homolysis_kcal_per_mol": 98.5}
{"bond": "C-O", "radicals_formed": "COC(=O)Cc1cccc(P([O])(=O)OC)c1 + methyl radical, [CH3]", "enthalpy_of_homolysis_kcal_per_mol": 90.5}
{"bond": "C-O", "radicals_formed": "methyl radical, [CH3] + COP(=O)(OC)c1cccc(CC([O])=O)c1", "enthalpy_of_homolysis_kcal_per_mol": 87.4}
{"bond": "C-H", "radicals_formed": "COC(=O)[CH]c1cccc(P(=O)(OC)OC)c1 + hydrogen atom, [H]", "enthalpy_of_homolysis_kcal_per_mol": 84.6}
{"bond": "C-C", "radicals_formed": "CO[C]=O + [CH2]c1cccc(P(=O)(OC)OC)c1", "enthalpy_of_homolysis_kcal_per_mol": 80.8}

### COCCc1cccc(C(=O)OC)c1

{"bond": "C-H", "radicals_formed": "COCCc1cc[c]c(C(=O)OC)c1 + hydrogen atom, [H]", "enthalpy_of_homolysis_kcal_per_mol": 113.8}
{"bond": "C-H", "radicals_formed": "COCCc1[c]c(C(=O)OC)ccc1 + hydrogen atom, [H]", "enthalpy_of_homolysis_kcal_per_mol": 113.4}
{"bond": "C-H", "radicals_formed": "COCCc1[c]ccc(C(=O)OC)c1 + hydrogen atom, [H]", "enthalpy_of_homolysis_kcal_per_mol": 112.9}
{"bond": "C-H", "radicals_formed": "COCCc1c[c]cc(C(=O)OC)c1 + hydrogen atom, [H]", "enthalpy_of_homolysis_kcal_per_mol": 112.7}
{"bond": "C-C", "radicals_formed": "COCCc1c[c]ccc1 + CO[C]=O", "enthalpy_of_homolysis_kcal_per_mol": 107.8}
{"bond": "C-C", "radicals_formed": "[CH2]COC + COC(=O)c1c[c]ccc1", "enthalpy_of_homolysis_kcal_per_mol": 104.1}
{"bond": "C-O", "radicals_formed": "COCCc1cccc([C]=O)c1 + methoxy radical, C[O]", "enthalpy_of_homolysis_kcal_per_mol": 100.3}
{"bond": "C-H", "radicals_formed": "[CH2]OC(=O)c1cccc(CCOC)c1 + hydrogen atom, [H]", "enthalpy_of_homolysis_kcal_per_mol": 99.0}
{"bond": "C-H", "radicals_formed": "[CH2]OCCc1cccc(C(=O)OC)c1 + hydrogen atom, [H]", "enthalpy_of_homolysis_kcal_per_mol": 96.4}
{"bond": "C-H", "radicals_formed": "CO[CH]Cc1cccc(C(=O)OC)c1 + hydrogen atom, [H]", "enthalpy_of_homolysis_kcal_per_mol": 95.1}
{"bond": "C-H", "radicals_formed": "COC[CH]c1cccc(C(=O)OC)c1 + hydrogen atom, [H]", "enthalpy_of_homolysis_kcal_per_mol": 90.3}
{"bond": "C-O", "radicals_formed": "COCCc1cccc(C([O])=O)c1 + methyl radical, [CH3]", "enthalpy_of_homolysis_kcal_per_mol": 87.2}
{"bond": "C-O", "radicals_formed": "methoxy radical, C[O] + [CH2]Cc1cccc(C(=O)OC)c1", "enthalpy_of_homolysis_kcal_per_mol": 86.5}
{"bond": "C-O", "radicals_formed": "methyl radical, [CH3] + COC(=O)c1cccc(CC[O])c1", "enthalpy_of_homolysis_kcal_per_mol": 83.7}
{"bond": "C-C", "radicals_formed": "[CH2]OC + [CH2]c1cccc(C(=O)OC)c1", "enthalpy_of_homolysis_kcal_per_mol": 75.1}

### COCCc1cccc(C(C)(C)C)c1

{"bond": "C-H", "radicals_formed": "COCCc1[c]ccc(C(C)(C)C)c1 + hydrogen atom, [H]", "enthalpy_of_homolysis_kcal_per_mol": 112.7}
{"bond": "C-H", "radicals_formed": "COCCc1c[c]cc(C(C)(C)C)c1 + hydrogen atom, [H]", "enthalpy_of_homolysis_kcal_per_mol": 112.3}
{"bond": "C-H", "radicals_formed": "COCCc1cc[c]c(C(C)(C)C)c1 + hydrogen atom, [H]", "enthalpy_of_homolysis_kcal_per_mol": 111.5}
{"bond": "C-H", "radicals_formed": "COCCc1[c]c(C(C)(C)C)ccc1 + hydrogen atom, [H]", "enthalpy_of_homolysis_kcal_per_mol": 111.3}
{"bond": "C-C", "radicals_formed": "[CH2]COC + CC(C)(C)c1c[c]ccc1", "enthalpy_of_homolysis_kcal_per_mol": 103.4}
{"bond": "C-H", "radicals_formed": "[CH2]C(C)(C)c1cccc(CCOC)c1 + hydrogen atom, [H]", "enthalpy_of_homolysis_kcal_per_mol": 102.2}
{"bond": "C-C", "radicals_formed": "COCCc1c[c]ccc1 + tert-butyl radical, C[C](C)C", "enthalpy_of_homolysis_kcal_per_mol": 98.2}
{"bond": "C-H", "radicals_formed": "[CH2]OCCc1cccc(C(C)(C)C)c1 + hydrogen atom, [H]", "enthalpy_of_homolysis_kcal_per_mol": 96.2}
{"bond": "C-H", "radicals_formed": "CO[CH]Cc1cccc(C(C)(C)C)c1 + hydrogen atom, [H]", "enthalpy_of_homolysis_kcal_per_mol": 95.1}
{"bond": "C-H", "radicals_formed": "COC[CH]c1cccc(C(C)(C)C)c1 + hydrogen atom, [H]", "enthalpy_of_homolysis_kcal_per_mol": 89.5}
{"bond": "C-O", "radicals_formed": "methoxy radical, C[O] + [CH2]Cc1cccc(C(C)(C)C)c1", "enthalpy_of_homolysis_kcal_per_mol": 86.4}
{"bond": "C-O", "radicals_formed": "methyl radical, [CH3] + CC(C)(C)c1cccc(CC[O])c1", "enthalpy_of_homolysis_kcal_per_mol": 83.6}
{"bond": "C-C", "radicals_formed": "COCCc1cccc([C](C)C)c1 + methyl radical, [CH3]", "enthalpy_of_homolysis_kcal_per_mol": 76.4}
{"bond": "C-C", "radicals_formed": "[CH2]OC + [CH2]c1cccc(C(C)(C)C)c1", "enthalpy_of_homolysis_kcal_per_mol": 74.7}